## Enthalpies of isomers, calculated (isolated molecules, 298.15 K)

### C13H13NO2 (±1.1 kJ/mol)

isomer	relative enthalpy (kJ/mol)
NC(=O)[C@@H]1C=C[C@@H](Oc2ccccc2)C=C1	7
NC(=O)[C@@H]1C=C[C@H](Oc2ccccc2)C=C1	0

### C10H12N2O (±2 kJ/mol)

isomer	relative enthalpy (kJ/mol)
C/N=C(\C[C@H]1CO1)c1ccncc1	228
Cc1ccc(CC(=O)/N=C\N)cc1	0
NC(=O)C/C=N/Cc1ccccc1	29
COCC[C@H](C#N)c1ccncc1	124
C/N=C(\CC=O)c1ccc(N)cc1	101
CCCC(=O)/N=C/c1ccncc1	73
COc1ccc(C[C@H](N)C#N)cc1	100
N#Cc1ccc([C@H](CN)CO)cc1	66
N#Cc1ccc(C[C@H](O)CN)cc1	52
Cc1ccc(/C=N/C(=O)CN)cc1	52
COc1ccc([C@H](C#N)CN)cc1	102
N#C[C@H](CO)Cc1ccc(N)cc1	50

### C9H9NO (±2 kJ/mol)

isomer	relative enthalpy (kJ/mol)
C=C/C(=N\O)c1ccccc1	173
C#Cc1ccc(CCO)nc1	150
OCn1cc2ccccc2c1	24
CCc1cccc2cnoc12	79
N#Cc1ccccc1CCO	0

### C9H12O2 (±0.9 kJ/mol)

isomer	relative enthalpy (kJ/mol)
C=C(C)CC(=O)/C=C\[C@H]1CO1	4
C=C(C)CC(=O)/C=C/[C@H]1CO1	0